Isomers, computed (isolated molecules, 298.15 K, from a machine-learned potential, ±0.9 kJ/mol):

**C7H12FNO**

isomer	enthalpy above the lowest of these (kJ/mol)
CN(C)/C=C\C(=O)CCF	22
CN(C)/C=C/C(=O)CCF	0

**C5H7NO**

isomer	enthalpy above the lowest of these (kJ/mol)
C=C(N)/C=C\C=O	16
C=C(N)/C=C/C=O	0

**C7H12FNO2**

isomer	enthalpy above the lowest of these (kJ/mol)
CN(C)CC(=O)/C=C(/O)CF	29
CN(C)CC(=O)/C=C(\O)CF	0

**C10H20N2**

isomer	enthalpy above the lowest of these (kJ/mol)
C1CCN[C@H]2CNCC[C@H]2CC1	0
C1CCN[C@H]2CNCC[C@@H]2CC1	7

**C9H9BrOS**

isomer	enthalpy above the lowest of these (kJ/mol)
C=C[C@H](Br)O/C=C/c1cccs1	6
C=C[C@H](Br)O/C=C\c1cccs1	0

**C11H16N2O**

isomer	enthalpy above the lowest of these (kJ/mol)
CN(C)/C(CCc1ccccc1)=N\O	21
CN(C)/C(CCc1ccccc1)=N/O	0